## Calculated vibrations of O=C(O)CCOS(=O)(=O)c1ccccc1, C9H10O5S (gas phase, harmonic)

Vibrational wavenumbers, cm⁻¹: 14, 27, 41, 50, 80, 156, 175, 186, 250, 296, 316, 328, 366, 405, 467, 486, 506, 533, 587, 600, 622, 630, 668, 700, 730, 767, 811, 830, 860, 949, 950, 996, 1014, 1016, 1016, 1046, 1056, 1100, 1111, 1124, 1177, 1180, 1198, 1222, 1245, 1293, 1328, 1328, 1349, 1416, 1428, 1444, 1460, 1482, 1512, 1518, 1633, 1639, 1821, 3065, 3068, 3126, 3137, 3189, 3200, 3207, 3216, 3218, 3770
Zero-point energy: 495 kJ/mol
Entropy at 298.15 K (vibrations below 60 cm^-1 counted as 60): 497.4 J/(mol K)
Rotational constants (GHz): 0.725, 0.430, 0.326